## Conformers, calculated (isolated molecules, atoms numbered as in the SMILES, hydrogens last, ±0.004 eV)

### CC[C@H](CC(N)=O)[C@]1(C(=O)c2cccc(C(N)=O)c2)CCCCO1

conformer,shape,energy above the lowest (eV)
1,C1-C2-C3-C4 -168°; C2-C3-C4-C5 72°; C3-C4-C5-N6 -157°; C4-C5-N6-H33 -170°; C2-C3-C8-C9 179°; C3 on C8 equatorial; C9 on C8 axial,0.000
2,C1-C2-C3-C4 -55°; C2-C3-C4-C5 -76°; C3-C4-C5-N6 78°; C4-C5-N6-H33 -20°; C2-C3-C8-C9 -61°; C3 on C8 equatorial; C9 on C8 axial,0.057
3,C1-C2-C3-C4 65°; C2-C3-C4-C5 65°; C3-C4-C5-N6 87°; C4-C5-N6-H33 177°; C2-C3-C8-C9 -152°; C3 on C8 equatorial; C9 on C8 axial,0.062
4,C1-C2-C3-C4 -62°; C2-C3-C4-C5 85°; C3-C4-C5-N6 -151°; C4-C5-N6-H33 -170°; C2-C3-C8-C9 48°; C3 on C8 equatorial; C9 on C8 axial,0.069
5,C1-C2-C3-C4 -59°; C2-C3-C4-C5 -58°; C3-C4-C5-N6 -107°; C4-C5-N6-H33 22°; C2-C3-C8-C9 177°; hydrogen bond N6-H···O10 2.11 Å,0.074

### CS(=O)(=O)CNC(=O)CC1CC1

conformer,shape,energy above the lowest (eV)
1,C1-S2-C5-N6 72°; S2-C5-N6-C7 -94°; C5-N6-C7-O8 -6°; N6-C7-C9-C10 13°; C7-C9-C10-C11 -151°,0.000
2,C1-S2-C5-N6 72°; S2-C5-N6-C7 -95°; C5-N6-C7-O8 -5°; N6-C7-C9-C10 -30°; C7-C9-C10-C11 87°,0.004
3,C1-S2-C5-N6 69°; S2-C5-N6-C7 -95°; C5-N6-C7-O8 -10°; N6-C7-C9-C10 -108°; C7-C9-C10-C11 149°,0.018
4,C1-S2-C5-N6 75°; S2-C5-N6-C7 -93°; C5-N6-C7-O8 -5°; N6-C7-C9-C10 -98°; C7-C9-C10-C11 35°,0.053
5,C1-S2-C5-N6 72°; S2-C5-N6-C7 -94°; C5-N6-C7-O8 -5°; N6-C7-C9-C10 147°; C7-C9-C10-C11 -155°,0.064

### CC(=O)CCC(=S)OCC(N)=O

conformer,shape,energy above the lowest (eV)
1,C1-C2-C4-C5 177°; C2-C4-C5-C6 -62°; C4-C5-C6-S7 -41°; C5-C6-O8-C9 180°; C6-O8-C9-C10 85°; hydrogen bond N11-H···O3 2.06 Å,0.000
2,C1-C2-C4-C5 71°; C2-C4-C5-C6 53°; C4-C5-C6-S7 -132°; C5-C6-O8-C9 -180°; C6-O8-C9-C10 153°; hydrogen bond N11-H···O3 2.02 Å,0.130
3,C1-C2-C4-C5 93°; C2-C4-C5-C6 74°; C4-C5-C6-S7 85°; C5-C6-O8-C9 -175°; C6-O8-C9-C10 -81°; hydrogen bond N11-H···O3 1.95 Å,0.153
4,C1-C2-C4-C5 147°; C2-C4-C5-C6 -82°; C4-C5-C6-S7 -111°; C5-C6-O8-C9 -171°; C6-O8-C9-C10 71°,0.200

### NC(=O)/C=C/C(=O)O

conformer,shape,energy above the lowest (eV)
1,H9-N1-C2-O3 180°; N1-C2-C4-C5 -180°; C4-C5-C6-O7 0°; C5-C6-O8-H13 -180°,0.000
2,H9-N1-C2-O3 -179°; N1-C2-C4-C5 179°; C4-C5-C6-O7 180°; C5-C6-O8-H13 -180°,0.026
3,H9-N1-C2-O3 8°; N1-C2-C4-C5 -28°; C4-C5-C6-O7 -1°; C5-C6-O8-H13 -180°,0.077
4,H9-N1-C2-O3 -162°; N1-C2-C4-C5 27°; C4-C5-C6-O7 -180°; C5-C6-O8-H13 -180°,0.078
5,H9-N1-C2-O3 -180°; N1-C2-C4-C5 180°; C4-C5-C6-O7 0°; C5-C6-O8-H13 0°,0.204

### O=S(=O)(c1ccnnc1)N(B(O)O)c1ncncn1

conformer,shape,energy above the lowest (eV)
1,O1-S2-C4-C5 -174°; O1-S2-N10-B11 140°; S2-N10-B11-O12 -175°; N10-B11-O12-H23 8°; N10-B11-O13-H24 -13°; hydrogen bond O12-H···N15 1.82 Å; hydrogen bond O13-H···O3 1.79 Å,0.000
2,O1-S2-C4-C5 2°; O1-S2-N10-B11 -139°; S2-N10-B11-O12 174°; N10-B11-O12-H23 -7°; N10-B11-O13-H24 13°; hydrogen bond O12-H···N15 1.81 Å; hydrogen bond O13-H···O3 1.79 Å,0.013
3,O1-S2-C4-C5 15°; O1-S2-N10-B11 153°; S2-N10-B11-O12 31°; N10-B11-O12-H23 -179°; N10-B11-O13-H24 2°; hydrogen bond O13-H···N19 1.89 Å,0.047
4,O1-S2-C4-C5 -163°; O1-S2-N10-B11 156°; S2-N10-B11-O12 -17°; N10-B11-O12-H23 -6°; N10-B11-O13-H24 178°; hydrogen bond O12-H···O3 1.86 Å,0.052
5,O1-S2-C4-C5 -84°; O1-S2-N10-B11 -154°; S2-N10-B11-O12 173°; N10-B11-O12-H23 -14°; N10-B11-O13-H24 17°; hydrogen bond O12-H···N19 1.87 Å; hydrogen bond O13-H···O3 1.89 Å,0.182

### NC(=O)N[C@H]1CCC[C@H](N)CC1

conformer,shape,energy above the lowest (eV)
1,H13-N1-C2-O3 148°; N1-C2-N4-C5 -168°; C2-N4-C5-C6 76°; C8-C9-N10-H24 66°,0.000
2,H13-N1-C2-O3 -15°; N1-C2-N4-C5 169°; C2-N4-C5-C6 159°; C8-C9-N10-H24 169°,0.026
3,H13-N1-C2-O3 -15°; N1-C2-N4-C5 169°; C2-N4-C5-C6 160°; C8-C9-N10-H24 179°,0.030
4,H13-N1-C2-O3 149°; N1-C2-N4-C5 -169°; C2-N4-C5-C6 73°; C8-C9-N10-H24 -64°,0.031
5,H13-N1-C2-O3 -15°; N1-C2-N4-C5 170°; C2-N4-C5-C6 -66°; C8-C9-N10-H24 -180°,0.067